Geometry and vibrations of FCc1cccc(/C=C\C(F)(F)F)c1, C10H8F4, computed (isolated molecules, Å, at the energy minimum)

Harmonic vibrations (cm^-1): 3, 33, 55, 71, 138, 181, 201, 227, 284, 325, 405, 427, 463, 490, 514, 557, 578, 617, 629, 705, 736, 751, 768, 814, 853, 913, 934, 947, 998, 1002, 1016, 1051, 1090, 1118, 1161, 1167, 1189, 1191, 1243, 1258, 1278, 1312, 1333, 1354, 1405, 1454, 1480, 1511, 1526, 1635, 1660, 1706, 3052, 3100, 3155, 3178, 3191, 3199, 3209, 3219
Zero-point energy: 100.2 kcal/mol
Entropy at 298.15 K (vibrations below 60 cm^-1 counted as 60): 467.9 J/(mol K)
Rotational constants (GHz): 1.163, 0.396, 0.320

22
FCc1cccc(/C=C\C(F)(F)F)c1
C -1.193 0.610 2.259
H 3.390 1.491 -1.194
C 0.593 0.478 0.634
F 0.383 1.190 -2.322
H -1.387 -2.986 -0.326
C 0.037 1.042 1.788
F -3.188 -2.470 0.383
H -2.834 -0.752 1.966
C -1.323 -0.994 0.470
C -0.092 -0.554 -0.006
C 1.899 0.976 0.181
F 2.246 1.571 -3.327
H 0.345 -1.032 -0.873
H -2.291 -1.788 -1.273
C -2.023 -2.102 -0.264
C 2.385 1.119 -1.057
H 0.571 1.828 2.305
H -1.618 1.059 3.145
C 1.676 0.860 -2.347
H 2.561 1.291 0.980
F 1.742 -0.431 -2.722
C -1.879 -0.406 1.600